# Interaction energies, computed (isolated molecules, molecules kept rigid in the shapes that they have in contact, zero with the same shapes far apart, from a machine-learned potential, ±0.004 eV)

## CN(C)CC#N and Clc1ccccc1, H···Cl

distance (Å): interaction energy (eV)
2.59: -0.105
2.79: -0.168
2.99: -0.183
3.19: -0.174
3.39: -0.156
3.69: -0.124
3.99: -0.096
4.49: -0.061
4.99: -0.038
5.99: -0.015
6.99: -0.006
8.99: -0.001

## NC1=NCCO1 and C=O, H···O

1.59: -0.122
1.79: -0.306
1.99: -0.347
2.19: -0.326
2.39: -0.283
2.69: -0.215
2.99: -0.158
3.49: -0.095
3.99: -0.059
4.99: -0.026
5.99: -0.013
7.99: -0.004

## FF and CC(C)(C)C, F···C

2.97: -0.011
3.17: -0.031
3.37: -0.035
3.57: -0.033
3.77: -0.029
4.07: -0.022
4.37: -0.016
4.87: -0.010
5.37: -0.006
6.37: -0.002
7.37: -0.001
9.37: 0.000

## OCCC1CC1 and COC=O, H···O

1.55: -0.104
1.75: -0.258
1.95: -0.292
2.15: -0.274
2.35: -0.239
2.65: -0.183
2.95: -0.136
3.45: -0.083
3.95: -0.051
4.95: -0.023
5.95: -0.012
7.95: -0.004

## FN1CCCO1 and CC, C···C

3.27: -0.039
3.47: -0.082
3.67: -0.092
3.87: -0.086
4.07: -0.074
4.37: -0.055
4.67: -0.039
5.17: -0.022
5.67: -0.012
6.67: -0.005
7.67: -0.002
9.67: 0.000

## O=CCl and CBr, C···Br

3.00: -0.072
3.20: -0.136
3.40: -0.151
3.60: -0.143
3.80: -0.125
4.10: -0.097
4.40: -0.073
4.90: -0.045
5.40: -0.029
6.40: -0.013
7.40: -0.007
9.40: -0.003